Proton affinities, computed (gas phase, 298.15 K, ±2 kJ/mol)

C#CCC(CC=O)C1CO1

ion formed: atom | proton affinity (kJ/mol)
- C#CCC(CC=O)C1C[OH+]1: O | 868.2
- C#CCC(CC=[OH+])C1CO1: O | 865.6

CC(=O)Oc1cc(C2CC2)ccn1

- CC(=O)Oc1cc(C2CC2)cc[nH+]1: N | 966.2

C#CC(C)C1CNC(NC(C)=O)C1

- C#CC(C)C1C[NH2+]C(NC(C)=O)C1: N | 971.6
- C#CC(C)C1CNC(NC(C)=[OH+])C1: O | 950.9

C=CCCCC(C)=O

- C=CCCCC(C)=[OH+]: O | 856.9

CSC1C(=O)NC1CCl

- CSC1C(=[OH+])NC1CCl: O | 858.2
- C[SH+]C1C(=O)NC1CCl: S | 820.7